Calculated geometry (gas phase, Å, at the energy minimum):

19
C8H7F3O
H 0.8553 -1.9215 -1.1594
H 2.3901 -1.0879 0.7013
H 1.7376 -0.4919 -1.6393
H -3.4717 0.5432 -1.8643
F 2.4295 -0.4450 2.9855
H -1.7079 2.6281 -1.8112
C 1.2389 0.1284 2.7877
H -0.2275 0.4233 1.2078
C -2.4112 0.5120 -1.6912
C 1.4255 -0.6632 0.4530
O -0.2943 1.1672 -1.4261
C 0.7383 -0.0263 1.3943
C -0.3279 -0.1887 -1.2847
C 0.9592 -0.8529 -0.9632
H -1.9152 -1.6663 -1.3715
F 0.3868 -0.4127 3.6715
C -1.5980 -0.6404 -1.4366
C -1.5700 1.5723 -1.6724
F 1.3624 1.4222 3.1189

Structure: FC(F)(F)/C=C/Cc1ccco1

26
C9H14O3
H 2.4124 1.2727 -0.7250
C 0.4497 1.1502 0.0395
H 3.3205 2.6998 1.1080
C 2.3834 2.1569 1.2291
C -2.0197 -2.7192 0.5813
H -0.3289 1.6638 0.5999
O -1.8959 -1.8568 -2.2931
O -3.1103 -2.2132 0.5584
H -1.2329 -4.6457 0.1797
H 2.5891 1.2258 1.7547
C -1.7754 -0.8390 -1.6656
C 1.7382 1.8938 -0.1301
H -1.0053 -4.1032 1.8378
C -1.1169 -0.7543 -0.2959
H 0.9634 -0.6117 -0.9907
H 1.7243 2.7612 1.8548
C -1.7057 -4.1191 1.0058
H -2.6224 -4.6194 1.2951
C 0.2049 -0.0708 -0.4352
C 1.4968 3.2074 -0.8713
H 0.8060 3.8388 -0.3098
O -0.8932 -2.0586 0.2260
H -2.1033 0.1369 -2.0647
H -1.7793 -0.1868 0.3602
H 2.4300 3.7572 -0.9907
H 1.0706 3.0334 -1.8581

Structure: CC(=O)O[C@H](C=O)/C=C/C(C)C

26
C9H14O3
C -0.3009 0.0815 0.9739
H -0.7313 -2.7994 4.3283
C -1.1113 0.4368 -0.2335
H -1.3447 0.8904 -2.2411
H 0.6463 -0.3891 0.7108
H 1.3821 -0.0049 -1.1458
C 0.7706 0.4049 -1.9518
O -1.0779 -0.7979 1.7763
H 0.7735 2.1971 -3.1672
O -0.4451 1.6284 2.8177
C -0.3958 -1.3809 2.7899
H 2.3838 1.6216 -2.7342
H -1.9945 -2.7671 3.0644
C 0.7965 -0.5742 -3.1236
C -0.6376 0.5907 -1.4722
C -1.3156 -2.1699 3.6670
H 1.8160 -0.7190 -3.4801
C 1.3660 1.7504 -2.3672
C 0.0192 1.3548 1.7440
H -1.9115 -1.4741 4.2551
H 0.2019 -0.1885 -3.9533
H 0.3903 -1.5435 -2.8386
O 0.7914 -1.2591 2.9367
H -2.1591 0.6212 -0.0314
H 1.3858 2.4509 -1.5334
H 0.7020 2.0391 1.2093

Structure: CC(=O)O[C@H](C=O)/C=C\C(C)C

13
C4H5NO2S
C 1.2021 1.4582 -1.6313
O 0.4189 -0.0231 0.5667
H 0.3562 -2.0633 0.7360
C -0.4508 0.0812 -0.4204
N 2.3007 1.5376 -1.9795
H 1.2383 -1.1453 2.0125
C -0.1942 1.3471 -1.2096
H -0.4333 2.1979 -0.5692
H -1.5153 -1.4274 1.7010
S -1.6700 -0.9447 -0.7703
O -0.7496 -1.1842 2.2345
C 0.3433 -1.2047 1.4067
H -0.8464 1.3706 -2.0770

Structure: N#CCC(=S)OCO

28
C12H14O2
C 1.7637 4.1213 -0.0497
C 1.4816 2.8016 -0.3845
H 1.9692 5.5513 1.5382
H -2.3382 0.6427 -0.3211
H 0.1274 -3.6867 -0.6846
H -2.2813 -5.4158 -1.5869
C -1.8077 -2.9323 -1.0169
C 1.4514 3.6060 2.2819
C -0.8923 -3.9019 -0.9724
H 1.4414 3.9159 3.3171
C -0.3310 0.2289 -0.0237
C -0.3482 -1.2323 -0.3423
H -0.6307 -5.6843 -2.1441
O -1.6447 -1.6138 -0.7322
H -1.0463 -5.9832 -0.4652
H 0.9342 1.5522 2.7168
C 1.7484 4.5254 1.2816
H 1.4860 2.4660 -1.4116
C -1.2322 -5.3206 -1.3108
C -1.3789 1.0466 -0.0451
H -1.2909 2.0920 0.2034
C 1.1674 2.2837 1.9567
H -0.0311 -1.7967 0.5408
H 1.9972 4.8320 -0.8294
O 0.9577 0.5712 0.3047
H 0.3708 -1.4364 -1.1421
H -2.8314 -3.1295 -1.3043
C 1.1886 1.8968 0.6254

Structure: C=C(CO/C=C/C)Oc1ccccc1

30
C12H15NS2
N -0.6791 -0.6500 4.7566
H 0.4820 0.2719 6.2420
S 1.3423 0.7323 3.9967
C 1.0886 1.7098 -1.6856
C 0.2419 -0.4446 -3.5007
H 2.0603 -0.1878 -1.4606
C 0.2629 1.0105 -3.9577
C 0.8685 0.1433 0.2126
H 1.8576 2.2596 -1.1420
C -0.6447 -0.7173 3.3902
H -0.5341 -0.9986 -4.0303
H 0.1264 2.1571 -1.4220
H 0.0319 -1.5907 -1.6721
H -0.7223 1.4544 -3.7864
C 0.3097 0.0804 5.1946
H -2.2502 -2.8904 4.4852
H 1.1966 -0.9152 -3.7549
H 0.4550 1.0677 -5.0299
H -0.9664 -0.1476 -1.7380
C 0.0169 -0.5500 -1.9966
H 1.2947 2.8551 -3.4982
C 0.3848 -0.0295 2.7821
S -1.8339 -1.6195 2.4815
C 1.3111 1.8089 -3.1902
C 1.0809 0.2450 -1.2287
C -2.8411 -2.2589 3.8297
C 0.6569 0.0734 1.4028
H -3.6230 -2.8453 3.3532
H -3.2807 -1.4468 4.3995
H 2.3061 1.4230 -3.4325

Structure: CSc1ncsc1C#CC1CCCCC1